Tautomeric equilibria, calculated (isolated molecules, 298.15 K, ±2 kJ/mol)

{"tautomer_a": "CCC1C(=O)OCC1C(=O)OC", "tautomer_b": "CCC1=C(O)OCC1C(=O)OC", "delta_h_a_to_b_kj_per_mol": 101, "delta_g_a_to_b_kj_per_mol": 98}
{"tautomer_a": "CCC1C(=O)OCC1C(=O)OC", "tautomer_b": "CCC1C(=O)OCC1=C(O)OC", "delta_h_a_to_b_kj_per_mol": 117, "delta_g_a_to_b_kj_per_mol": 114}
{"tautomer_a": "CCC1C(=O)OCC1C(=O)OC", "tautomer_b": "CCC1=C(O)OCC1=C(O)OC", "delta_h_a_to_b_kj_per_mol": 198, "delta_g_a_to_b_kj_per_mol": 193}
{"tautomer_a": "C#Cc1cc(OC(C)=O)no1", "tautomer_b": "C#Cc1cc(OC(=C)O)no1", "delta_h_a_to_b_kj_per_mol": 96, "delta_g_a_to_b_kj_per_mol": 100}
{"tautomer_a": "CS(=O)C(=CC(N)=O)C1CC1", "tautomer_b": "CS(=O)C(=CC(=N)O)C1CC1", "delta_h_a_to_b_kj_per_mol": 51, "delta_g_a_to_b_kj_per_mol": 54}